Calculated enthalpies of homolysis (isolated molecules, 298.15 K, ±0.02 eV):

CC(=O)NN1CC(C(F)(F)F)CC1=O:

| bond | radicals formed | enthalpy of homolysis (eV) |
| --- | --- | --- |
| C-F | CC(=O)NN1CC([C](F)F)CC1=O + [F] (fluorine atom) | 5.516 |
| C-H | CC(=O)NN1C[C](C(F)(F)F)CC1=O + [H] (hydrogen atom) | 4.320 |
| C-H | [CH2]C(=O)NN1CC(C(F)(F)F)CC1=O + [H] (hydrogen atom) | 4.283 |
| C-C | CC(=O)NN1C[CH]CC1=O + F[C](F)F | 4.255 |
| C-H | CC(=O)NN1CC(C(F)(F)F)[CH]C1=O + [H] (hydrogen atom) | 4.186 |
| C-H | CC(=O)NN1[CH]C(C(F)(F)F)CC1=O + [H] (hydrogen atom) | 4.125 |
| N-H | CC(=O)[N]N1CC(C(F)(F)F)CC1=O + [H] (hydrogen atom) | 3.988 |
| C-C | [CH3] (methyl radical) + O=[C]NN1CC(C(F)(F)F)CC1=O | 3.934 |
| N-N | CC([NH])=O + O=C1CC(C(F)(F)F)C[N]1 | 3.569 |
| C-N | C[C]=O (acetyl radical) + [NH]N1CC(C(F)(F)F)CC1=O | 3.279 |

CC(=O)NN1CC(C(N)=O)CC1=O:

| bond | radicals formed | enthalpy of homolysis (eV) |
| --- | --- | --- |
| N-H | CC(=O)NN1CC(C([NH])=O)CC1=O + [H] (hydrogen atom) | 5.006 |
| C-N | CC(=O)NN1CC([C]=O)CC1=O + [NH2] (amino radical) | 4.429 |
| C-H | [CH2]C(=O)NN1CC(C(N)=O)CC1=O + [H] (hydrogen atom) | 4.269 |
| C-H | CC(=O)NN1CC(C(N)=O)[CH]C1=O + [H] (hydrogen atom) | 4.119 |
| N-H | CC(=O)[N]N1CC(C(N)=O)CC1=O + [H] (hydrogen atom) | 4.101 |
| C-H | CC(=O)NN1C[C](C(N)=O)CC1=O + [H] (hydrogen atom) | 4.095 |
| C-H | CC(=O)NN1[CH]C(C(N)=O)CC1=O + [H] (hydrogen atom) | 4.055 |
| C-C | [CH3] (methyl radical) + NC(=O)C1CC(=O)N(N[C]=O)C1 | 4.020 |
| C-C | CC(=O)NN1C[CH]CC1=O + N[C]=O | 3.810 |
| N-N | CC([NH])=O + NC(=O)C1C[N]C(=O)C1 | 3.654 |
| C-N | C[C]=O (acetyl radical) + [NH]N1CC(C(N)=O)CC1=O | 3.381 |

CC(=O)NN1CC(C2CC2)CC1=O:

| bond | radicals formed | enthalpy of homolysis (eV) |
| --- | --- | --- |
| C-H | CC(=O)NN1CC(C2[CH]C2)CC1=O + [H] (hydrogen atom) | 4.725 |
| C-H | CC(=O)NN1CC([C]2CC2)CC1=O + [H] (hydrogen atom) | 4.632 |
| C-H | [CH2]C(=O)NN1CC(C2CC2)CC1=O + [H] (hydrogen atom) | 4.282 |
| C-C | CC(=O)NN1C[CH]CC1=O + [CH]1CC1 | 4.243 |
| C-H | CC(=O)NN1CC(C2CC2)[CH]C1=O + [H] (hydrogen atom) | 4.148 |
| C-H | CC(=O)NN1C[C](C2CC2)CC1=O + [H] (hydrogen atom) | 4.138 |
| C-H | CC(=O)NN1[CH]C(C2CC2)CC1=O + [H] (hydrogen atom) | 4.138 |
| N-H | CC(=O)[N]N1CC(C2CC2)CC1=O + [H] (hydrogen atom) | 3.985 |
| C-C | [CH3] (methyl radical) + O=[C]NN1CC(C2CC2)CC1=O | 3.906 |
| N-N | CC([NH])=O + O=C1CC(C2CC2)C[N]1 | 3.572 |
| C-N | C[C]=O (acetyl radical) + [NH]N1CC(C2CC2)CC1=O | 3.254 |

CC(=O)NN1CC(C=O)CC1=O:

| bond | radicals formed | enthalpy of homolysis (eV) |
| --- | --- | --- |
| C-H | [CH2]C(=O)NN1CC(C=O)CC1=O + [H] (hydrogen atom) | 4.290 |
| C-H | CC(=O)NN1CC(C=O)[CH]C1=O + [H] (hydrogen atom) | 4.157 |
| C-H | CC(=O)NN1[CH]C(C=O)CC1=O + [H] (hydrogen atom) | 4.112 |
| N-H | CC(=O)[N]N1CC(C=O)CC1=O + [H] (hydrogen atom) | 3.994 |
| C-C | [CH3] (methyl radical) + O=[C]NN1CC(C=O)CC1=O | 3.933 |
| C-H | CC(=O)NN1CC([C]=O)CC1=O + [H] (hydrogen atom) | 3.900 |
| C-H | CC(=O)NN1C[C](C=O)CC1=O + [H] (hydrogen atom) | 3.830 |
| N-N | CC([NH])=O + O=CC1C[N]C(=O)C1 | 3.593 |
| C-C | CC(=O)NN1C[CH]CC1=O + [CH]=O (formyl radical) | 3.522 |
| C-N | C[C]=O (acetyl radical) + [NH]N1CC(C=O)CC1=O | 3.296 |

CC(=O)NN1CC(CO)CC1=O:

| bond | radicals formed | enthalpy of homolysis (eV) |
| --- | --- | --- |
| O-H | CC(=O)NN1CC(C[O])CC1=O + [H] (hydrogen atom) | 4.665 |
| C-H | [CH2]C(=O)NN1CC(CO)CC1=O + [H] (hydrogen atom) | 4.385 |
| C-H | CC(=O)NN1C[C](CO)CC1=O + [H] (hydrogen atom) | 4.369 |
| C-H | CC(=O)NN1CC([CH]O)CC1=O + [H] (hydrogen atom) | 4.249 |
| C-O | [CH2]C1CC(=O)N(NC(C)=O)C1 + [OH] (hydroxyl radical) | 4.209 |
| C-H | CC(=O)NN1CC(CO)[CH]C1=O + [H] (hydrogen atom) | 4.178 |
| N-H | CC(=O)[N]N1CC(CO)CC1=O + [H] (hydrogen atom) | 4.067 |
| C-H | CC(=O)NN1[CH]C(CO)CC1=O + [H] (hydrogen atom) | 4.047 |
| C-C | [CH3] (methyl radical) + O=[C]NN1CC(CO)CC1=O | 4.017 |
| C-C | CC(=O)NN1C[CH]CC1=O + [CH2]O | 3.825 |
| N-N | CC([NH])=O + O=C1CC(CO)C[N]1 | 3.670 |
| C-N | C[C]=O (acetyl radical) + [NH]N1CC(CO)CC1=O | 3.360 |

CC(=O)NN1CC(Cl)CC1=O:

| bond | radicals formed | enthalpy of homolysis (eV) |
| --- | --- | --- |
| C-H | [CH2]C(=O)NN1CC(Cl)CC1=O + [H] (hydrogen atom) | 4.284 |
| C-H | CC(=O)NN1C[C](Cl)CC1=O + [H] (hydrogen atom) | 4.199 |
| C-H | CC(=O)NN1CC(Cl)[CH]C1=O + [H] (hydrogen atom) | 4.166 |
| C-H | CC(=O)NN1[CH]C(Cl)CC1=O + [H] (hydrogen atom) | 4.049 |
| N-H | CC(=O)[N]N1CC(Cl)CC1=O + [H] (hydrogen atom) | 3.970 |
| C-C | [CH3] (methyl radical) + O=[C]NN1CC(Cl)CC1=O | 3.935 |
| C-Cl | CC(=O)NN1C[CH]CC1=O + [Cl] (chlorine atom) | 3.588 |
| N-N | CC([NH])=O + O=C1CC(Cl)C[N]1 | 3.583 |
| C-N | C[C]=O (acetyl radical) + [NH]N1CC(Cl)CC1=O | 3.289 |

CC(=O)NN1CC(N(C)C)CC1=O:

| bond | radicals formed | enthalpy of homolysis (eV) |
| --- | --- | --- |
| C-H | [CH2]C(=O)NN1CC(N(C)C)CC1=O + [H] (hydrogen atom) | 4.269 |
| C-H | CC(=O)NN1CC(N(C)C)[CH]C1=O + [H] (hydrogen atom) | 4.171 |
| C-H | CC(=O)NN1[CH]C(N(C)C)CC1=O + [H] (hydrogen atom) | 4.153 |
| C-H | [CH2]N(C)C1CC(=O)N(NC(C)=O)C1 + [H] (hydrogen atom) | 4.076 |
| N-H | CC(=O)[N]N1CC(N(C)C)CC1=O + [H] (hydrogen atom) | 3.969 |
| C-H | CC(=O)NN1C[C](N(C)C)CC1=O + [H] (hydrogen atom) | 3.963 |
| C-C | [CH3] (methyl radical) + CN(C)C1CC(=O)N(N[C]=O)C1 | 3.903 |
| N-N | CC([NH])=O + CN(C)C1C[N]C(=O)C1 | 3.549 |
| C-N | C[N]C1CC(=O)N(NC(C)=O)C1 + [CH3] (methyl radical) | 3.419 |
| C-N | CC(=O)NN1C[CH]CC1=O + C[N]C | 3.411 |
| C-N | C[C]=O (acetyl radical) + CN(C)C1CC(=O)N([NH])C1 | 3.236 |

CC(=O)NN1CC(O)CC1=O:

| bond | radicals formed | enthalpy of homolysis (eV) |
| --- | --- | --- |
| O-H | CC(=O)NN1CC([O])CC1=O + [H] (hydrogen atom) | 4.613 |
| C-H | CC(=O)NN1CC(O)[CH]C1=O + [H] (hydrogen atom) | 4.211 |
| C-H | [CH2]C(=O)NN1CC(O)CC1=O + [H] (hydrogen atom) | 4.190 |
| C-H | CC(=O)NN1C[C](O)CC1=O + [H] (hydrogen atom) | 4.156 |
| C-O | CC(=O)NN1C[CH]CC1=O + [OH] (hydroxyl radical) | 4.085 |
| C-H | CC(=O)NN1[CH]C(O)CC1=O + [H] (hydrogen atom) | 4.023 |
| N-H | CC(=O)[N]N1CC(O)CC1=O + [H] (hydrogen atom) | 3.983 |
| C-C | [CH3] (methyl radical) + O=[C]NN1CC(O)CC1=O | 3.924 |
| N-N | CC([NH])=O + O=C1CC(O)C[N]1 | 3.576 |
| C-N | C[C]=O (acetyl radical) + [NH]N1CC(O)CC1=O | 3.279 |